Tautomers (computed, isolated molecules, 298.15 K, ±0.6 kcal/mol)

tautomer A: tautomer B; ΔH (A to B) (kcal/mol); ΔG (A to B) (kcal/mol); B at equilibrium (%)
- COC(O)=C(F)Cl: COC(=O)C(F)Cl; -28.6; -28.4; >99
- CCc1cc(N(C)C)n[nH]1: CCc1cc(N(C)C)[nH]n1; 1.9; 1.9; 4
- CCCNC(O)=C(CCC)C(F)(F)F: CCCNC(=O)C(CCC)C(F)(F)F; -22.7; -23.1; >99
- CCCN=C(O)C(CCC)C(F)(F)F: CCCNC(=O)C(CCC)C(F)(F)F; -14.8; -15.1; >99
- COC(=O)C1=C(O)CCC(SC)C1: COC(=O)C1CC(SC)CCC1=O; 3.0; 2.5; 2
- COC(=O)C1CC(SC)CC=C1O: COC(=O)C1CC(SC)CCC1=O; -8.3; -8.6; >99
- COC(O)=C1CC(SC)CC=C1O: COC(=O)C1CC(SC)CCC1=O; -27.7; -27.5; >99
- CN(C)CC=CC(O)=CC(C)(C)C: CN(C)CC=CC(=O)CC(C)(C)C; -7.8; -8.8; >99
- NC(=C(O)OC[N+](=O)[O-])[N+](=O)[O-]: NC(C(=O)OC[N+](=O)[O-])[N+](=O)[O-]; -14.0; -14.8; >99
- NC(C(=O)OC=[N+]([O-])O)=[N+]([O-])O: NC(C(=O)OC[N+](=O)[O-])[N+](=O)[O-]; -24.1; -24.8; >99
- N=C(C(O)OC=[N+]([O-])O)[N+](=O)[O-]: NC(C(=O)OC[N+](=O)[O-])[N+](=O)[O-]; -33.5; -33.8; >99
- NC(=C(O)OC=[N+]([O-])O)[N+](=O)[O-]: NC(C(=O)OC[N+](=O)[O-])[N+](=O)[O-]; -30.7; -31.1; >99